## Computed conformers (isolated molecules, atoms numbered as in the SMILES, hydrogens last, ±0.4 kJ/mol)

### CNc1cc(OC)c(S(=O)(=O)[C@H]2CC[C@@H]2Cl)cc1F

conformer: shape | relative energy (kJ/mol)
1: C1-N2-C3-C4 -12°; C4-C5-O6-C7 0°; C5-C8-S9-O10 -174°; C8-S9-C12-C13 -162° | 0.00
2: C1-N2-C3-C4 -12°; C4-C5-O6-C7 -81°; C5-C8-S9-O10 -170°; C8-S9-C12-C13 -171° | 7.06
3: C1-N2-C3-C4 13°; C4-C5-O6-C7 -80°; C5-C8-S9-O10 -51°; C8-S9-C12-C13 64° | 7.89
4: C1-N2-C3-C4 -12°; C4-C5-O6-C7 -81°; C5-C8-S9-O10 -51°; C8-S9-C12-C13 66° | 7.92
5: C1-N2-C3-C4 12°; C4-C5-O6-C7 79°; C5-C8-S9-O10 49°; C8-S9-C12-C13 89° | 12.79

### CNc1cc(OC/C=N\O)c(CO)c(CN)c1O

1: C1-N2-C3-C4 -19°; C4-C5-O6-C7 0°; C5-O6-C7-C8 -179°; O6-C7-C8-N9 -180°; C8-N9-O10-H27 180°; hydrogen bond O18-H···N16 1.83 Å | 0.00
2: C1-N2-C3-C4 -19°; C4-C5-O6-C7 -70°; C5-O6-C7-C8 -56°; O6-C7-C8-N9 -78°; C8-N9-O10-H27 -179°; hydrogen bond O13-H···N9 2.23 Å; hydrogen bond O18-H···N16 1.83 Å | 3.46
3: C1-N2-C3-C4 17°; C4-C5-O6-C7 -106°; C5-O6-C7-C8 78°; O6-C7-C8-N9 176°; C8-N9-O10-H27 -180°; hydrogen bond O18-H···N16 1.83 Å | 10.35
4: C1-N2-C3-C4 -18°; C4-C5-O6-C7 -69°; C5-O6-C7-C8 -74°; O6-C7-C8-N9 -59°; C8-N9-O10-H27 20°; hydrogen bond O13-H···N9 2.25 Å; hydrogen bond O18-H···N16 1.80 Å | 18.78

### CNc1cc(Oc2nnc([N+](=O)[O-])cc2O)n(C)c1

1: C1-N2-C3-C4 -171°; C4-C5-O6-C7 104°; C5-O6-C7-N8 11°; N9-C10-N11-O12 -177°; C14-C15-O16-H26 -179° | 0.00
2: C1-N2-C3-C4 -170°; C4-C5-O6-C7 -103°; C5-O6-C7-N8 -11°; N9-C10-N11-O12 4°; C14-C15-O16-H26 179° | 1.13
3: C1-N2-C3-C4 -25°; C4-C5-O6-C7 103°; C5-O6-C7-N8 10°; N9-C10-N11-O12 179°; C14-C15-O16-H26 -179° | 5.12
4: C1-N2-C3-C4 21°; C4-C5-O6-C7 104°; C5-O6-C7-N8 11°; N9-C10-N11-O12 -1°; C14-C15-O16-H26 -179° | 6.28